Conformers of O=C[C@@H]1C=CCC[C@@H]1OC(F)(F)F, computed (isolated molecules, atoms numbered as in the SMILES, hydrogens last, ±0.4 kJ/mol):

conformer,shape,ΔE (kJ/mol)
1,O1-C2-C3-C4 -18°; C7-C8-O9-C10 98°; C8-O9-C10-F11 -56°,0.00
2,O1-C2-C3-C4 -97°; C7-C8-O9-C10 136°; C8-O9-C10-F11 178°,0.83
3,O1-C2-C3-C4 -147°; C7-C8-O9-C10 99°; C8-O9-C10-F11 -177°,2.98
4,O1-C2-C3-C4 9°; C7-C8-O9-C10 107°; C8-O9-C10-F11 -56°,3.05